**Enthalpies of homolysis, calculated (isolated molecules, 298.15 K, some bonds left out, machine-learned potential, ±2 kJ/mol)**

CC(=O)Oc1cc(C(C)=O)c([N+](=O)[O-])o1:

| bond | radicals formed | enthalpy of homolysis (kJ/mol) |
| --- | --- | --- |
| C-O | C[C]=O + CC(=O)c1cc([O])oc1[N+](=O)[O-] | 247 |
| C-C | CC(=O)Oc1cc([C]=O)c([N+](=O)[O-])o1 + [CH3] | 361 |
| C-H | [CH2]C(=O)c1cc(OC(C)=O)oc1[N+](=O)[O-] + [H] | 399 |
| C-C | [CH3] + CC(=O)c1cc(O[C]=O)oc1[N+](=O)[O-] | 406 |
| C-H | [CH2]C(=O)Oc1cc(C(C)=O)c([N+](=O)[O-])o1 + [H] | 411 |
| C-C | CC(=O)Oc1c[c]c([N+](=O)[O-])o1 + C[C]=O | 427 |
| C-O | CC([O])=O + CC(=O)c1c[c]oc1[N+](=O)[O-] | 449 |
| C-H | CC(=O)Oc1[c]c(C(C)=O)c([N+](=O)[O-])o1 + [H] | 514 |

Clc1cocn1:

| bond | radicals formed | enthalpy of homolysis (kJ/mol) |
| --- | --- | --- |
| C-Cl | [Cl] + [c]1cocn1 | 419 |
| C-H | Clc1co[c]n1 + [H] | 500 |
| C-H | Clc1[c]ocn1 + [H] | 516 |

CC#Cc1ccc[nH]1:

| bond | radicals formed | enthalpy of homolysis (kJ/mol) |
| --- | --- | --- |
| C-H | [CH2]C#Cc1ccc[nH]1 + [H] | 365 |
| N-H | CC#CC1=CC=C[N]1 + [H] | 383 |
| C-C | [CH3] + [C]#Cc1ccc[nH]1 | 478 |
| C-H | CC#Cc1c[c]c[nH]1 + [H] | 500 |
| C-H | CC#Cc1cc[c][nH]1 + [H] | 501 |
| C-H | CC#Cc1[c]cc[nH]1 + [H] | 502 |
| C-C | [C]#CC + [c]1ccc[nH]1 | 618 |

Cc1ccc(CSC(=O)CC(C)(C)C)cc1:

| bond | radicals formed | enthalpy of homolysis (kJ/mol) |
| --- | --- | --- |
| C-S | [CH2]c1ccc(C)cc1 + CC(C)(C)CC(=O)[S] | 278 |
| C-S | Cc1ccc(C[S])cc1 + CC(C)(C)C[C]=O | 322 |
| C-C | [CH2]C(=O)SCc1ccc(C)cc1 + C[C](C)C | 346 |
| C-C | Cc1ccc(CS[C]=O)cc1 + [CH2]C(C)(C)C | 353 |
| C-H | Cc1ccc([CH]SC(=O)CC(C)(C)C)cc1 + [H] | 358 |
| C-C | C[C](C)CC(=O)SCc1ccc(C)cc1 + [CH3] | 362 |
| C-H | [CH2]c1ccc(CSC(=O)CC(C)(C)C)cc1 + [H] | 373 |
| C-H | Cc1ccc(CSC(=O)[CH]C(C)(C)C)cc1 + [H] | 393 |
| C-C | Cc1cc[c]cc1 + [CH2]SC(=O)CC(C)(C)C | 411 |
| C-H | [CH2]C(C)(C)CC(=O)SCc1ccc(C)cc1 + [H] | 429 |
| C-C | [CH3] + CC(C)(C)CC(=O)SCc1cc[c]cc1 | 433 |
| C-H | Cc1[c]cc(CSC(=O)CC(C)(C)C)cc1 + [H] | 471 |
| C-H | Cc1c[c]c(CSC(=O)CC(C)(C)C)cc1 + [H] | 471 |

CC#Cc1cc(-c2ccc(C(F)(F)F)cc2)no1:

| bond | radicals formed | enthalpy of homolysis (kJ/mol) |
| --- | --- | --- |
| C-H | [CH2]C#Cc1cc(-c2ccc(C(F)(F)F)cc2)no1 + [H] | 372 |
| C-C | CC#Cc1cc(-c2cc[c]cc2)no1 + F[C](F)F | 462 |
| C-H | CC#Cc1cc(-c2[c]cc(C(F)(F)F)cc2)no1 + [H] | 473 |
| C-H | CC#Cc1cc(-c2c[c]c(C(F)(F)F)cc2)no1 + [H] | 478 |
| C-F | CC#Cc1cc(-c2ccc([C](F)F)cc2)no1 + [F] | 493 |
| C-H | CC#Cc1[c]c(-c2ccc(C(F)(F)F)cc2)no1 + [H] | 507 |
| C-C | CC#Cc1c[c]no1 + FC(F)(F)c1cc[c]cc1 | 516 |
| C-C | [CH3] + [C]#Cc1cc(-c2ccc(C(F)(F)F)cc2)no1 | 526 |
| C-C | [C]#CC + FC(F)(F)c1ccc(-c2c[c]on2)cc1 | 609 |

Cc1cocc1S:

| bond | radicals formed | enthalpy of homolysis (kJ/mol) |
| --- | --- | --- |
| S-H | Cc1cocc1[S] + [H] | 317 |
| C-H | [CH2]c1cocc1S + [H] | 374 |
| C-S | Cc1[c]coc1 + [SH] | 390 |
| C-C | [CH3] + Sc1[c]coc1 | 464 |
| C-H | Cc1[c]occ1S + [H] | 495 |
| C-H | Cc1co[c]c1S + [H] | 498 |

CC(C)C1CC(C(C)(C)C)CO1:

| bond | radicals formed | enthalpy of homolysis (kJ/mol) |
| --- | --- | --- |
| C-C | CC(C)C1C[CH]CO1 + C[C](C)C | 349 |
| C-C | C[CH]C + CC(C)(C)C1C[CH]OC1 | 354 |
| C-C | C[C](C)C1COC(C(C)C)C1 + [CH3] | 363 |
| C-C | [CH3] + C[CH]C1CC(C(C)(C)C)CO1 | 375 |
| C-H | CC(C)C1CC(C(C)(C)C)[CH]O1 + [H] | 388 |
| C-H | CC(C)[C]1CC(C(C)(C)C)CO1 + [H] | 391 |
| C-H | CC(C)C1C[C](C(C)(C)C)CO1 + [H] | 400 |
| C-H | CC(C)C1[CH]C(C(C)(C)C)CO1 + [H] | 410 |
| C-H | C[C](C)C1CC(C(C)(C)C)CO1 + [H] | 410 |
| C-H | [CH2]C(C)C1CC(C(C)(C)C)CO1 + [H] | 426 |

CC(=O)CC(C)(O)O:

| bond | radicals formed | enthalpy of homolysis (kJ/mol) |
| --- | --- | --- |
| C-C | [CH2]C(C)=O + C[C](O)O | 357 |
| C-C | [CH3] + CC(O)(O)C[C]=O | 362 |
| C-C | C[C]=O + [CH2]C(C)(O)O | 365 |
| C-C | CC(=O)C[C](O)O + [CH3] | 368 |
| C-H | CC(=O)[CH]C(C)(O)O + [H] | 400 |
| C-H | [CH2]C(=O)CC(C)(O)O + [H] | 403 |
| C-O | C[C](O)CC(C)=O + [OH] | 417 |
| C-H | [CH2]C(O)(O)CC(C)=O + [H] | 433 |
| O-H | CC(=O)CC(C)([O])O + [H] | 455 |